# Calculated conformers (gas phase, atoms numbered as in the SMILES, hydrogens last, from a machine-learned potential, ±0.1 kcal/mol)

## CC(C)/C=C/C=C/C=C\F

| conformer | shape | ΔE (kcal/mol) |
| --- | --- | --- |
| 1 | C1-C2-C4-C5 119°; C4-C5-C6-C7 180°; C6-C7-C8-C9 -180° | 0.00 |
| 2 | C1-C2-C4-C5 -122°; C4-C5-C6-C7 -179°; C6-C7-C8-C9 -179° | 0.28 |
| 3 | C1-C2-C4-C5 118°; C4-C5-C6-C7 179°; C6-C7-C8-C9 -1° | 2.49 |
| 4 | C1-C2-C4-C5 119°; C4-C5-C6-C7 -29°; C6-C7-C8-C9 180° | 3.12 |
| 5 | C1-C2-C4-C5 117°; C4-C5-C6-C7 30°; C6-C7-C8-C9 0° | 5.81 |

## CC(C)/C=C/C=C\C=C/F

| conformer | shape | ΔE (kcal/mol) |
| --- | --- | --- |
| 1 | C1-C2-C4-C5 119°; C4-C5-C6-C7 -180°; C6-C7-C8-C9 180° | 0.00 |
| 2 | C1-C2-C4-C5 -121°; C4-C5-C6-C7 -179°; C6-C7-C8-C9 -180° | 0.24 |
| 3 | C1-C2-C4-C5 -119°; C4-C5-C6-C7 -42°; C6-C7-C8-C9 173° | 2.92 |
| 4 | C1-C2-C4-C5 -117°; C4-C5-C6-C7 180°; C6-C7-C8-C9 -47° | 3.34 |
| 5 | C1-C2-C4-C5 3°; C4-C5-C6-C7 43°; C6-C7-C8-C9 -174° | 3.37 |

## CC(C)/C=C/C=C\C=C\F

| conformer | shape | ΔE (kcal/mol) |
| --- | --- | --- |
| 1 | C1-C2-C4-C5 -120°; C4-C5-C6-C7 -180°; C6-C7-C8-C9 180° | 0.00 |
| 2 | C1-C2-C4-C5 3°; C4-C5-C6-C7 -178°; C6-C7-C8-C9 -180° | 0.24 |
| 3 | C1-C2-C4-C5 -119°; C4-C5-C6-C7 43°; C6-C7-C8-C9 -175° | 2.93 |
| 4 | C1-C2-C4-C5 -120°; C4-C5-C6-C7 -175°; C6-C7-C8-C9 44° | 2.95 |
| 5 | C1-C2-C4-C5 1°; C4-C5-C6-C7 -175°; C6-C7-C8-C9 44° | 3.15 |

## COC(C[SiH3])(OC)OC

| conformer | shape | ΔE (kcal/mol) |
| --- | --- | --- |
| 1 | C1-O2-C3-C4 -58°; O2-C3-C4-Si5 -164°; O2-C3-O6-C7 60°; O2-C3-O8-C9 54° | 0.00 |
| 2 | C1-O2-C3-C4 -180°; O2-C3-C4-Si5 180°; O2-C3-O6-C7 60°; O2-C3-O8-C9 -60° | 0.61 |
| 3 | C1-O2-C3-C4 -59°; O2-C3-C4-Si5 102°; O2-C3-O6-C7 60°; O2-C3-O8-C9 57° | 1.32 |
| 4 | C1-O2-C3-C4 -171°; O2-C3-C4-Si5 -170°; O2-C3-O6-C7 107°; O2-C3-O8-C9 55° | 1.76 |